Calculated geometry and vibrations (isolated molecules, Å, at the energy minimum)

**CSC#Cc1cc(NC(=O)N[C@]2(Cl)COC[C@H]3NC[C@H](S)[C@@H]32)n[nH]1, C14H18ClN5O2S2**

Vibrational wavenumbers, cm⁻¹: 12, 16, 25, 33, 52, 58, 69, 82, 97, 115, 127, 140, 152, 159, 168, 207, 234, 263, 269, 292, 315, 320, 324, 331, 362, 378, 388, 397, 402, 422, 424, 452, 472, 501, 502, 519, 578, 621, 635, 662, 684, 701, 703, 715, 754, 768, 776, 813, 833, 840, 850, 880, 917, 934, 940, 954, 977, 980, 1000, 1002, 1005, 1043, 1053, 1071, 1095, 1108, 1129, 1159, 1164, 1179, 1192, 1202, 1211, 1226, 1245, 1258, 1277, 1295, 1299, 1311, 1343, 1348, 1354, 1361, 1385, 1391, 1407, 1413, 1420, 1450, 1463, 1472, 1490, 1498, 1510, 1519, 1531, 1562, 1577, 1623, 1783, 2227, 2692, 2996, 3006, 3018, 3023, 3038, 3059, 3110, 3113, 3116, 3158, 3166, 3187, 3315, 3509, 3576, 3632, 3686
Zero-point energy: 853 kJ/mol
Entropy at 298.15 K (vibrations below 60 cm^-1 counted as 60): 694.2 J/(mol K)
Rotational constants (GHz): 0.460, 0.063, 0.061

42
CSC#Cc1cc(NC(=O)N[C@]2(Cl)COC[C@H]3NC[C@H](S)[C@@H]32)n[nH]1
C 0.622 1.694 1.483
H 1.082 -1.284 -2.803
C -1.189 2.832 4.646
H -2.166 2.814 5.123
H -1.811 -0.755 -0.192
H 1.275 -3.569 -9.399
C 0.520 -3.723 -5.869
C 0.098 0.039 -0.265
N -1.711 -2.864 -3.265
H -2.382 -3.478 -3.688
C -0.451 -2.610 -3.696
C 0.077 -3.209 -4.862
H -0.160 -2.948 -8.554
N -2.026 -2.202 -2.142
C 2.076 1.247 1.730
N -0.962 -0.701 -0.727
H 2.499 0.842 0.820
C 0.233 1.065 3.882
H -0.885 1.027 5.613
H -2.591 0.779 3.463
H -0.321 0.178 3.557
H 1.455 -2.285 -8.183
H -0.696 3.768 4.914
N -0.200 0.680 0.926
H -1.182 0.791 1.141
H 2.277 1.540 4.334
C 0.100 -1.714 -2.794
C 0.897 -3.174 -8.459
O 1.169 0.102 -0.831
C 0.100 2.159 2.832
Cl 0.707 3.162 0.388
C -0.929 -1.504 -1.859
H -1.424 3.716 2.647
N -0.350 1.690 5.073
S -2.735 1.774 2.578
C 1.695 0.677 3.989
C -1.285 2.744 3.115
H 0.790 2.959 3.128
H 1.853 -0.153 4.674
S 1.151 -4.476 -7.229
H 2.638 2.132 2.045
O 2.143 0.238 2.715

**CSC#Cc1cc(NC(=O)N[C@]2(Cl)COC[C@H]3NC[C@@H](S)[C@H]32)n[nH]1, C14H18ClN5O2S2**

Vibrational wavenumbers, cm⁻¹: 9, 17, 30, 33, 49, 62, 71, 101, 106, 111, 125, 146, 157, 160, 190, 207, 230, 258, 274, 284, 304, 313, 328, 351, 356, 360, 371, 396, 424, 435, 455, 474, 490, 492, 510, 522, 560, 570, 582, 659, 678, 700, 714, 740, 762, 764, 792, 801, 811, 820, 838, 861, 901, 936, 939, 972, 978, 979, 1001, 1007, 1022, 1044, 1058, 1064, 1088, 1100, 1137, 1139, 1179, 1182, 1208, 1220, 1225, 1230, 1247, 1263, 1272, 1282, 1301, 1324, 1327, 1349, 1355, 1360, 1380, 1387, 1388, 1419, 1425, 1439, 1449, 1473, 1489, 1497, 1510, 1512, 1528, 1580, 1610, 1623, 1780, 2230, 2706, 2985, 2999, 3031, 3047, 3060, 3067, 3093, 3114, 3121, 3160, 3168, 3178, 3276, 3510, 3580, 3650, 3687
Zero-point energy: 854 kJ/mol
Entropy at 298.15 K (vibrations below 60 cm^-1 counted as 60): 690.4 J/(mol K)
Rotational constants (GHz): 0.381, 0.072, 0.066

42
CSC#Cc1cc(NC(=O)N[C@]2(Cl)COC[C@H]3NC[C@@H](S)[C@H]32)n[nH]1
H 0.049 -0.796 -4.023
H -0.645 2.379 3.939
H -0.297 -2.046 -0.984
C -3.053 3.289 2.453
C -0.988 1.910 3.035
C 0.746 -2.174 -1.299
Cl 1.548 -3.823 0.746
H 0.559 -0.108 -1.924
O 3.116 -0.580 -0.963
C -3.873 4.173 2.593
N -2.133 1.407 1.237
H 0.048 -0.863 0.607
C -0.426 0.818 2.344
C 1.092 -1.006 -2.245
O 2.495 -1.233 2.559
C -0.004 -2.775 -3.433
H -1.077 -2.696 -3.222
N -1.127 0.512 1.254
S -5.041 5.355 2.827
H 1.139 0.407 3.593
H 3.105 -1.484 -2.824
H 3.576 -1.716 0.652
H 0.067 -4.182 -1.776
C -4.286 6.729 1.921
N 0.964 -1.213 0.853
H -3.334 6.996 2.367
H 2.763 0.255 -2.768
H 3.492 -2.612 -0.891
S 2.230 -4.180 -2.772
H -4.981 7.561 2.007
C -2.094 2.264 2.285
N 0.703 0.122 2.734
C 3.048 -1.817 -0.289
C 0.679 -3.403 -2.219
H -2.813 1.382 0.501
N 0.648 -1.468 -3.570
C 1.582 -2.162 -0.016
H 0.125 -3.371 -4.335
H -4.161 6.462 0.876
C 1.469 -0.823 2.056
C 2.587 -0.698 -2.272
H 2.502 -4.793 -1.615

**CSC#Cc1cc(NC(=O)N[C@]2(Cl)COC[C@H]3NC[C@@H](S)[C@@H]32)n[nH]1, C14H18ClN5O2S2**

Vibrational wavenumbers, cm⁻¹: 12, 15, 25, 31, 43, 54, 62, 74, 87, 112, 117, 145, 155, 162, 181, 212, 236, 249, 278, 290, 295, 312, 316, 331, 361, 372, 382, 392, 414, 417, 441, 454, 464, 473, 503, 522, 526, 577, 584, 674, 685, 701, 715, 753, 762, 766, 810, 831, 833, 850, 867, 876, 908, 932, 952, 972, 977, 985, 1001, 1006, 1016, 1044, 1054, 1076, 1103, 1130, 1133, 1154, 1164, 1183, 1190, 1203, 1209, 1220, 1246, 1265, 1269, 1280, 1298, 1317, 1344, 1345, 1354, 1354, 1369, 1390, 1406, 1408, 1422, 1462, 1472, 1472, 1489, 1497, 1502, 1509, 1525, 1544, 1565, 1622, 1790, 2228, 2703, 2975, 3019, 3032, 3044, 3052, 3060, 3066, 3119, 3126, 3159, 3166, 3189, 3316, 3483, 3599, 3638, 3685
Zero-point energy: 853 kJ/mol
Entropy at 298.15 K (vibrations below 60 cm^-1 counted as 60): 698.3 J/(mol K)
Rotational constants (GHz): 0.453, 0.060, 0.059

42
CSC#Cc1cc(NC(=O)N[C@]2(Cl)COC[C@H]3NC[C@@H](S)[C@@H]32)n[nH]1
S -6.104 -4.028 4.433
N 3.550 3.563 -1.791
C 2.880 3.215 -3.053
S 3.295 0.816 -4.335
H 1.916 2.982 -0.661
C -3.937 -1.483 1.721
C 3.611 2.481 0.504
H 1.395 1.611 -3.126
C 2.914 1.302 -1.575
O 2.891 1.506 1.243
H -5.550 -0.431 0.841
N -1.414 0.206 -0.152
C -2.514 -0.348 0.494
H 3.946 0.947 -1.641
H -1.771 -1.882 1.936
C 2.941 2.646 -0.839
H -1.626 0.974 -0.764
C -4.649 -2.330 2.600
C 2.473 1.705 -2.986
N -3.714 0.112 0.149
H 3.527 3.429 -3.901
H 2.374 -0.445 1.294
H 2.973 -0.420 -3.935
H -5.078 -5.939 3.384
N 0.786 0.597 -0.664
O 0.216 -0.950 0.941
C 2.881 0.238 0.625
H 3.903 -0.110 0.438
C -6.098 -5.597 3.533
C -0.112 -0.129 0.114
H 3.586 3.397 1.089
H 4.656 2.167 0.373
C -5.260 -3.062 3.352
N -4.564 -0.597 0.908
Cl 2.412 -1.393 -1.473
H -6.636 -6.305 4.160
C -2.580 -1.349 1.477
H 0.404 0.955 -1.524
H -6.608 -5.486 2.581
C 2.169 0.273 -0.742
H 4.535 3.332 -1.876
H 1.984 3.826 -3.151